Calculated conformers (gas phase, atoms numbered as in the SMILES, hydrogens last, ±0.4 kJ/mol):

**C[C@H](c1ccnc(C[C@H](CO)[P@@](C)CCN)n1)[C@H](O)c1cn[nH]c1**

conformer: shape | relative energy (kJ/mol)
1: C1-C2-C3-C4 101°; N6-C7-C8-C9 -68°; C7-C8-C9-C10 86°; C8-C9-C10-O11 -78°; C9-C10-O11-H36 54°; hydrogen bond O11-H···N6 1.95 Å; hydrogen bond O19-H···N17 1.98 Å | 0.00
2: C1-C2-C3-C4 -56°; N6-C7-C8-C9 -88°; C7-C8-C9-C10 -52°; C8-C9-C10-O11 -51°; C9-C10-O11-H36 74°; hydrogen bond O11-H···N17 2.10 Å | 2.50
3: C1-C2-C3-C4 -64°; N6-C7-C8-C9 -111°; C7-C8-C9-C10 -174°; C8-C9-C10-O11 153°; C9-C10-O11-H36 -175°; hydrogen bond N23-H···N16 2.07 Å | 11.99
4: C1-C2-C3-C4 -48°; N6-C7-C8-C9 -86°; C7-C8-C9-C10 66°; C8-C9-C10-O11 169°; C9-C10-O11-H36 179° | 12.18
5: C1-C2-C3-C4 -46°; N6-C7-C8-C9 -171°; C7-C8-C9-C10 62°; C8-C9-C10-O11 53°; C9-C10-O11-H36 -139°; hydrogen bond O11-H···N22 2.11 Å | 13.73

**C[C@H](c1ccnc(C[C@@H](CO)[P@](C)CCN)n1)[C@H](O)c1cn[nH]c1**

1: C1-C2-C3-C4 -48°; N6-C7-C8-C9 -103°; C7-C8-C9-C10 80°; C8-C9-C10-O11 -63°; C9-C10-O11-H36 65°; hydrogen bond O11-H···N6 2.11 Å; hydrogen bond N16-H···N17 2.20 Å | 0.00
2: C1-C2-C3-C4 12°; N6-C7-C8-C9 -55°; C7-C8-C9-C10 109°; C8-C9-C10-O11 -52°; C9-C10-O11-H36 -18°; hydrogen bond O11-H···N6 2.06 Å; hydrogen bond O19-H···N17 1.98 Å | 2.72
3: C1-C2-C3-C4 -46°; N6-C7-C8-C9 136°; C7-C8-C9-C10 100°; C8-C9-C10-O11 -49°; C9-C10-O11-H36 -17°; hydrogen bond O11-H···N17 1.90 Å | 5.23
4: C1-C2-C3-C4 -17°; N6-C7-C8-C9 -135°; C7-C8-C9-C10 -87°; C8-C9-C10-O11 -60°; C9-C10-O11-H36 -68° | 13.95
5: C1-C2-C3-C4 -26°; N6-C7-C8-C9 -117°; C7-C8-C9-C10 68°; C8-C9-C10-O11 -169°; C9-C10-O11-H36 -53° | 19.89

**C[C@H](c1ccnc(C[C@@H](CO)[P@](C)CCN)n1)[C@@H](O)c1cn[nH]c1**

1: C1-C2-C3-C4 12°; N6-C7-C8-C9 81°; C7-C8-C9-C10 -87°; C8-C9-C10-O11 73°; C9-C10-O11-H36 -56°; hydrogen bond O11-H···N6 2.02 Å; hydrogen bond O19-H···N17 1.84 Å | 0.00
2: C1-C2-C3-C4 -53°; N6-C7-C8-C9 -102°; C7-C8-C9-C10 -52°; C8-C9-C10-O11 -172°; C9-C10-O11-H36 29°; hydrogen bond O11-H···N16 1.93 Å; hydrogen bond N23-H···O11 2.27 Å | 2.04
3: C1-C2-C3-C4 -50°; N6-C7-C8-C9 -88°; C7-C8-C9-C10 88°; C8-C9-C10-O11 -65°; C9-C10-O11-H36 55°; hydrogen bond O11-H···N6 1.99 Å | 11.34
4: C1-C2-C3-C4 -60°; N6-C7-C8-C9 -55°; C7-C8-C9-C10 170°; C8-C9-C10-O11 -58°; C9-C10-O11-H36 180° | 14.37
5: C1-C2-C3-C4 -84°; N6-C7-C8-C9 -51°; C7-C8-C9-C10 151°; C8-C9-C10-O11 173°; C9-C10-O11-H36 -80°; hydrogen bond N16-H···O19 2.24 Å | 18.62

**C[C@H](c1ccnc2[nH]cc(NO)c12)[C@H]1CC[C@H]1F**

1: C1-C2-C3-C4 -54°; C9-C10-N11-O12 -99°; C10-N11-O12-H28 -124°; C1-C2-C14-C15 172° | 0.00
2: C1-C2-C3-C4 -42°; C9-C10-N11-O12 108°; C10-N11-O12-H28 134°; C1-C2-C14-C15 -177° | 7.23
3: C1-C2-C3-C4 -47°; C9-C10-N11-O12 9°; C10-N11-O12-H28 -124°; C1-C2-C14-C15 -173° | 10.02
4: C1-C2-C3-C4 -46°; C9-C10-N11-O12 -13°; C10-N11-O12-H28 -56°; C1-C2-C14-C15 79° | 20.51

**C[C@H](c1ccnc2[nH]cc(NO)c12)[C@H]1CC[C@@H]1F**

1: C1-C2-C3-C4 -38°; C9-C10-N11-O12 -65°; C10-N11-O12-H28 -115°; C1-C2-C14-C15 70° | 0.00
2: C1-C2-C3-C4 -72°; C9-C10-N11-O12 101°; C10-N11-O12-H28 127°; C1-C2-C14-C15 -173° | 6.38
3: C1-C2-C3-C4 -48°; C9-C10-N11-O12 6°; C10-N11-O12-H28 -123°; C1-C2-C14-C15 -174° | 7.25
4: C1-C2-C3-C4 -35°; C9-C10-N11-O12 98°; C10-N11-O12-H28 137°; C1-C2-C14-C15 76° | 11.48
5: C1-C2-C3-C4 111°; C9-C10-N11-O12 -10°; C10-N11-O12-H28 124°; C1-C2-C14-C15 -171° | 12.92

**C[C@H](c1ccnc2[nH]cnc12)[C@H]1CCCC[C@H]2SCNC[C@H]2C1**

1: C1-C2-C3-C4 -18°; C1-C2-C12-C13 -69°; C16 on C17 equatorial; C23 on C22 axial | 0.00
2: C1-C2-C3-C4 -44°; C1-C2-C12-C13 60°; C16 on C17 equatorial; C23 on C22 axial | 0.86
3: C1-C2-C3-C4 -42°; C1-C2-C12-C13 64°; C16 on C17 equatorial; C23 on C22 axial | 0.97
4: C1-C2-C3-C4 114°; C1-C2-C12-C13 180°; C16 on C17 equatorial; C23 on C22 axial | 3.29
5: C1-C2-C3-C4 142°; C1-C2-C12-C13 -72°; C16 on C17 equatorial; C23 on C22 axial | 4.35